Calculated positions (Å) and forces (eV/Å, ±0.009), distorted molecules. Atoms in the order of the SMILES, hydrogens last

ClC[C@H]1O[C@H]1Cc1ccccc1

Energy above the relaxed shape: 0.98 eV

atom x y z Fx Fy Fz
Cl1 0.98 2.15 -2.59 0.02 -0.37 -1.05
C2 1.99 2.26 -1.19 -5.70 3.00 4.33
C3 2.39 1.03 -0.58 1.65 -2.04 -0.49
O4 2.89 1.04 0.76 -0.10 0.19 -0.15
C5 1.76 0.21 0.45 -0.19 0.22 -0.02
C6 0.46 0.53 1.15 0.01 -0.01 0.00
C7 -0.65 -0.36 0.65 -0.01 0.00 -0.03
C8 -1.35 -0.05 -0.52 0.02 0.01 0.01
C9 -2.34 -0.89 -0.99 -0.01 0.01 -0.02
C10 -2.66 -2.06 -0.31 -0.01 -0.04 0.01
C11 -1.97 -2.38 0.86 -0.02 0.03 -0.02
C12 -0.97 -1.53 1.33 0.01 -0.02 0.02
H13 1.17 2.79 -0.33 2.25 -1.26 -2.16
H14 2.67 3.05 -1.23 1.79 0.95 -0.65
H15 3.03 0.54 -1.30 0.25 -0.70 0.26
H16 2.00 -0.85 0.43 0.00 0.00 -0.05
H17 0.20 1.58 1.01 0.02 0.04 -0.02
H18 0.61 0.38 2.22 0.01 0.00 0.01
H19 -1.10 0.86 -1.06 0.00 0.00 0.01
H20 -2.87 -0.63 -1.90 0.01 0.00 0.01
H21 -3.43 -2.71 -0.67 0.01 0.01 0.00
H22 -2.21 -3.28 1.40 0.00 -0.01 0.00
H23 -0.44 -1.78 2.24 0.00 0.00 0.00

Bond to hydrogen, length, relaxed length, force on H away from its neighbour:
C2–H13 1.30 1.08 -3.36
C2–H14 1.04 1.09 1.91
C3–H15 1.08 1.08 0.29
C5–H16 1.09 1.09 0.00
C6–H17 1.09 1.09 0.04
C6–H18 1.09 1.09 0.01
C8–H19 1.09 1.09 0.00
C9–H20 1.08 1.08 -0.01
C10–H21 1.07 1.07 -0.01
C11–H22 1.08 1.08 0.01
C12–H23 1.08 1.08 0.00

C=C(CC)CO/C=C\CC#N

Energy above the relaxed shape: 1.85 eV

atom x y z Fx Fy Fz
C1 -1.32 1.13 2.01 -3.50 3.32 1.92
C2 -0.29 0.58 1.55 6.01 1.65 -4.27
C3 0.85 1.28 0.66 -4.09 2.46 0.63
C4 0.46 2.85 0.41 0.88 -2.48 -1.17
C5 0.08 -0.75 1.75 2.54 -5.60 0.52
O6 0.35 -1.58 0.49 -1.12 1.24 1.51
C7 -0.80 -1.72 -0.22 -0.03 0.34 -1.69
C8 -0.74 -1.94 -1.56 2.26 0.72 2.29
C9 0.61 -2.02 -2.33 -3.24 1.78 1.85
C10 0.71 -1.05 -3.37 0.52 4.51 -4.75
N11 0.80 -0.21 -4.24 -0.42 -3.63 3.80
H12 -1.59 2.18 1.96 0.43 -0.04 -0.55
H13 -1.96 0.66 2.69 -1.03 -1.26 0.72
H14 1.78 1.19 1.13 1.24 -0.02 0.89
H15 0.91 0.78 -0.27 -0.07 -0.46 -0.87
H16 -0.50 2.95 -0.17 0.96 -0.06 0.88
H17 1.28 3.22 -0.21 -0.32 0.23 0.01
H18 0.50 3.37 1.34 -0.41 0.41 0.46
H19 -0.64 -1.31 2.28 -1.09 -0.61 0.52
H20 1.03 -1.00 2.30 -0.82 1.12 -0.60
H21 -1.78 -1.55 0.31 1.07 -0.37 -0.45
H22 -1.64 -1.96 -2.06 -1.78 -0.30 -1.35
H23 1.39 -1.93 -1.66 1.65 0.46 1.48
H24 0.66 -2.96 -2.69 0.36 -3.42 -1.78

Bond to hydrogen, length, relaxed length, force on H away from its neighbour:
C1–H12 1.09 1.08 -0.12
C1–H13 1.05 1.08 1.67
C3–H14 1.05 1.09 1.50
C3–H15 1.06 1.10 0.98
C4–H16 1.13 1.09 -1.28
C4–H17 1.09 1.09 -0.17
C4–H18 1.07 1.09 0.59
C5–H19 1.05 1.09 1.33
C5–H20 1.13 1.08 -1.23
C7–H21 1.13 1.08 -1.20
C8–H22 1.03 1.08 2.22
C9–H23 1.03 1.08 2.25
C9–H24 1.01 1.10 3.84

COC[C@H]1C=C(C(C)(C)C)C1

Energy above the relaxed shape: 0.41 eV

atom x y z Fx Fy Fz
C1 2.43 1.77 3.51 1.17 -1.36 -1.33
O2 1.37 1.87 2.58 -0.23 0.75 1.66
C3 1.71 1.36 1.35 -0.28 -0.39 -0.93
C4 0.51 1.54 0.42 0.30 -1.89 0.83
C5 0.60 0.83 -0.89 -1.70 -1.58 -0.28
C6 -0.47 -0.03 -0.65 3.07 2.95 0.85
C7 -1.09 -1.09 -1.39 -1.18 -1.68 -0.28
C8 -2.59 -0.78 -1.54 0.37 -0.02 -0.91
C9 -0.44 -1.25 -2.77 -0.76 0.85 -0.31
C10 -0.96 -2.40 -0.58 0.09 -0.53 -2.59
C11 -0.68 0.57 0.75 -0.70 -0.32 0.19
H12 2.16 2.20 4.44 -0.57 0.26 0.79
H13 2.73 0.67 3.65 -0.35 1.20 0.02
H14 3.33 2.30 3.15 -0.40 -0.25 0.07
H15 2.55 1.92 0.94 0.33 -0.23 -0.07
H16 1.96 0.28 1.48 0.00 0.52 -0.49
H17 0.21 2.55 0.36 -0.21 1.34 0.08
H18 1.25 0.94 -1.74 0.11 0.07 -0.07
H19 -3.08 -0.64 -0.59 -0.15 -0.02 0.71
H20 -3.11 -1.57 -2.08 0.11 0.02 0.04
H21 -2.71 0.15 -2.09 -0.09 0.09 -0.13
H22 0.60 -1.49 -2.71 0.43 -0.17 0.14
H23 -0.96 -2.03 -3.33 0.05 -0.08 0.00
H24 -0.54 -0.31 -3.36 0.04 -0.53 0.36
H25 0.09 -2.68 -0.50 0.25 -0.10 0.13
H26 -1.38 -2.33 0.37 -0.68 0.17 1.52
H27 -1.48 -3.21 -1.16 0.43 0.59 0.59
H28 -0.48 -0.12 1.61 -0.15 0.55 -0.63
H29 -1.68 1.05 0.89 0.70 -0.22 0.05

Bond to hydrogen, length, relaxed length, force on H away from its neighbour:
C1–H12 1.06 1.09 0.94
C1–H13 1.15 1.10 -1.24
C1–H14 1.10 1.10 -0.47
C3–H15 1.09 1.10 0.16
C3–H16 1.12 1.10 -0.56
C4–H17 1.06 1.09 1.34
C5–H18 1.08 1.09 0.13
C8–H19 1.08 1.09 0.69
C8–H20 1.09 1.08 -0.09
C8–H21 1.09 1.09 0.15
C9–H22 1.07 1.09 0.46
C9–H23 1.09 1.09 0.03
C9–H24 1.11 1.09 -0.64
C10–H25 1.09 1.09 0.28
C10–H26 1.04 1.09 1.67
C10–H27 1.12 1.09 -0.93
C11–H28 1.12 1.10 -0.85
C11–H29 1.12 1.09 -0.71

COc1ccc(CC(=O)OO)cc1

Energy above the relaxed shape: 1.21 eV

atom x y z Fx Fy Fz
C1 4.02 -0.39 -0.23 4.03 1.37 1.01
O2 3.17 -0.78 0.78 -2.91 0.45 -0.56
C3 1.87 -0.31 0.56 1.66 0.54 -1.32
C4 0.93 -0.66 1.47 -1.59 -1.33 2.79
C5 -0.41 -0.25 1.38 0.73 -1.01 0.99
C6 -0.83 0.54 0.34 -1.58 0.07 0.93
C7 -2.29 1.01 0.25 2.89 4.72 0.44
C8 -3.05 -0.04 -0.26 -3.22 -2.96 -2.98
O9 -3.47 -1.02 0.26 -0.03 -0.97 1.82
O10 -3.34 0.10 -1.60 -0.15 0.11 -0.15
O11 -4.19 -1.02 -2.06 0.79 3.00 -3.09
C12 0.10 0.86 -0.58 2.18 2.65 -3.43
C13 1.47 0.53 -0.51 -0.65 -0.99 1.08
H14 4.99 -0.85 0.09 -0.55 0.49 -0.42
H15 4.21 0.74 -0.20 -0.44 -1.32 -0.25
H16 3.89 -0.72 -1.24 -1.02 -0.29 -0.47
H17 1.25 -1.30 2.34 -0.35 0.73 -1.10
H18 -1.11 -0.59 2.14 0.14 0.11 -0.09
H19 -2.65 1.42 1.22 0.10 -0.81 -0.36
H20 -2.35 1.92 -0.44 0.17 -1.37 0.71
H21 -4.22 -1.54 -1.31 -0.01 -2.08 3.33
H22 -0.12 1.58 -1.44 -0.11 -1.21 1.29
H23 2.17 0.86 -1.25 -0.11 0.09 -0.16

Bond to hydrogen, length, relaxed length, force on H away from its neighbour:
C1–H14 1.12 1.09 -0.80
C1–H15 1.15 1.09 -1.38
C1–H16 1.07 1.09 0.66
C4–H17 1.13 1.08 -1.36
C5–H18 1.09 1.08 -0.19
C7–H19 1.11 1.09 -0.64
C7–H20 1.14 1.09 -1.53
O11–H21 0.91 0.98 3.92
C12–H22 1.14 1.09 -1.71
C13–H23 1.07 1.07 0.07